Computed isomers (gas phase, 298.15 K)

C17H20N4O (±1.3 kJ/mol):

| isomer | ΔH relative to the lowest isomer listed (kJ/mol) |
| --- | --- |
| O=C(Nc1ccc[nH]1)[C@H]1C[C@@H]2CCc3ccncc3C[C@H]2N1 | 0 |
| O=C(Nc1ccc[nH]1)[C@H]1C[C@H]2CCc3ccncc3C[C@@H]2N1 | 4 |
| O=C(Nc1ccc[nH]1)[C@H]1C[C@@H]2CCc3ccncc3C[C@@H]2N1 | 6 |
| O=C(Nc1ccc[nH]1)[C@H]1C[C@H]2CCc3ccncc3C[C@H]2N1 | 11 |

C12H11F3O2 (±1.1 kJ/mol):

| isomer | ΔH relative to the lowest isomer listed (kJ/mol) |
| --- | --- |
| O=C(O)[C@H]1CC[C@@H]1c1ccc(C(F)(F)F)cc1 | 0 |
| O=C(O)[C@H]1CC[C@H]1c1ccc(C(F)(F)F)cc1 | 4 |

C8H14OS (±0.8 kJ/mol):

| isomer | ΔH relative to the lowest isomer listed (kJ/mol) |
| --- | --- |
| C=C[C@H]1CCC[C@H](SC)O1 | 0 |
| C=C[C@H]1CCC[C@@H](SC)O1 | 4 |

C11H16ClF3N2O3 (±1.3 kJ/mol):

| isomer | ΔH relative to the lowest isomer listed (kJ/mol) |
| --- | --- |
| CN(C)C(=O)[C@]12COCN[C@@]1(OC(F)(F)F)C[C@@H](Cl)C2 | 0 |
| CN(C)C(=O)[C@]12COCN[C@]1(OC(F)(F)F)C[C@H](Cl)C2 | 5 |
| CN(C)C(=O)[C@]12COCN[C@@]1(OC(F)(F)F)C[C@H](Cl)C2 | 8 |
| CN(C)C(=O)[C@]12COCN[C@]1(OC(F)(F)F)C[C@@H](Cl)C2 | 29 |

C4H10N2O (±1.4 kJ/mol):

| isomer | ΔH relative to the lowest isomer listed (kJ/mol) |
| --- | --- |
| CO[N@]1C[C@H]1CN | 0 |
| CN(C)[C@H]1C[N@]1O | 6 |

C4H6Cl2 (±0.7 kJ/mol):

| isomer | ΔH relative to the lowest isomer listed (kJ/mol) |
| --- | --- |
| C/C(Cl)=C/CCl | 0 |
| C/C(Cl)=C\CCl | 6 |

C13H26N2O2S (±1.2 kJ/mol):

| isomer | ΔH relative to the lowest isomer listed (kJ/mol) |
| --- | --- |
| C[C@H]1C[C@]2(C(C)(C)CS(C)(=O)=O)CNC[C@@H]2CN1 | 0 |
| C[C@H]1C[C@@]2(C(C)(C)CS(C)(=O)=O)CNC[C@H]2CN1 | 10 |
| C[C@H]1C[C@@]2(C(C)(C)CS(C)(=O)=O)CNC[C@@H]2CN1 | 55 |
| C[C@H]1C[C@]2(C(C)(C)CS(C)(=O)=O)CNC[C@H]2CN1 | 55 |

C8H15N3O (±0.9 kJ/mol):

| isomer | ΔH relative to the lowest isomer listed (kJ/mol) |
| --- | --- |
| O/N=C\N1CN[C@H]2CCCC[C@H]21 | 0 |
| O/N=C/N1CN[C@H]2CCCC[C@H]21 | 4 |
| O/N=C\N1CN[C@H]2CCCC[C@@H]21 | 4 |
| O/N=C/N1CN[C@H]2CCCC[C@@H]21 | 7 |